# Electron affinities of radicals, calculated (gas phase, 298.15 K, machine-learned potential, ±2 kJ/mol)

radical,anion,electron affinity (kJ/mol)
CON1CC(C2CC2)[CH]C1=O,CON1CC(C2CC2)[CH-]C1=O,182.3
CON1CC(C[O])CC1=O,CON1CC(C[O-])CC1=O,233.8
CON1CC(CO)[CH]C1=O,CON1CC(CO)[CH-]C1=O,206.4
CON1CC(Cc2ccccc2)[CH]C1=O,CON1CC(Cc2ccccc2)[CH-]C1=O,188.2
CON1CC(F)[CH]C1=O,CON1CC(F)[CH-]C1=O,237.1
CON1CC([O])CC1=O,CON1CC([O-])CC1=O,250.2
CON1CC(O)[CH]C1=O,CON1CC(O)[CH-]C1=O,222.2
CON1CC([S])CC1=O,CON1CC([S-])CC1=O,255.8
CON1CC(S)[CH]C1=O,CON1CC(S)[CH-]C1=O,213.4
CON1CC(c2ccccc2)[CH]C1=O,CON1CC(c2ccccc2)[CH-]C1=O,197.2
[CH2]S(=O)(=O)C1CC(=O)N(C#N)C1,[CH2-]S(=O)(=O)C1CC(=O)N(C#N)C1,297.7
CS(=O)(=O)[C]1CC(=O)N(C#N)C1,CS(=O)(=O)[C-]1CC(=O)N(C#N)C1,279.9
CS(=O)(=O)C1[CH]C(=O)N(C#N)C1,CS(=O)(=O)C1[CH-]C(=O)N(C#N)C1,308.0
[CH2]S(=O)(=O)C1CC(=O)N(C(=O)O)C1,[CH2-]S(=O)(=O)C1CC(=O)N(C(=O)O)C1,289.9
CS(=O)(=O)[C]1CC(=O)N(C(=O)O)C1,CS(=O)(=O)[C-]1CC(=O)N(C(=O)O)C1,267.6
CS(=O)(=O)C1[CH]C(=O)N(C(=O)O)C1,CS(=O)(=O)C1[CH-]C(=O)N(C(=O)O)C1,325.2
CS(=O)(=O)C1CC(=O)N(C([O])=O)C1,CS(=O)(=O)C1CC(=O)N(C(=O)[O-])C1,414.8
[CH2]S(=O)(=O)C1CC(=O)N(C2CC2)C1,[CH2-]S(=O)(=O)C1CC(=O)N(C2CC2)C1,254.8
CS(=O)(=O)[C]1CC(=O)N(C2CC2)C1,CS(=O)(=O)[C-]1CC(=O)N(C2CC2)C1,221.4
CS(=O)(=O)C1[CH]C(=O)N(C2CC2)C1,CS(=O)(=O)C1[CH-]C(=O)N(C2CC2)C1,236.1
[CH2]S(=O)(=O)C1CC(=O)N(Cc2ccccc2)C1,[CH2-]S(=O)(=O)C1CC(=O)N(Cc2ccccc2)C1,256.4
CS(=O)(=O)[C]1CC(=O)N(Cc2ccccc2)C1,CS(=O)(=O)[C-]1CC(=O)N(Cc2ccccc2)C1,224.3
CS(=O)(=O)C1[CH]C(=O)N(Cc2ccccc2)C1,CS(=O)(=O)C1[CH-]C(=O)N(Cc2ccccc2)C1,234.4
[CH2]S(=O)(=O)C1CC(=O)N(Cl)C1,[CH2-]S(=O)(=O)C1CC(=O)N(Cl)C1,278.9
CS(=O)(=O)[C]1CC(=O)N(Cl)C1,CS(=O)(=O)[C-]1CC(=O)N(Cl)C1,255.4
CS(=O)(=O)C1[CH]C(=O)N(Cl)C1,CS(=O)(=O)C1[CH-]C(=O)N(Cl)C1,275.7